Calculated bond lengths and angles (isolated molecules, atoms numbered as in the SMILES, hydrogens last)

**CS(=O)(=O)[C@@H](NC(=O)N1CCC[C@H]1OCCO)c1nc(C=O)co1**

bond: length (Å)
- C1-S2: 1.763
- S2=O3: 1.430
- S2=O4: 1.443
- S2-C5: 1.824
- C5-N6: 1.428
- N6-C7: 1.384
- C7=O8: 1.223
- C7-N9: 1.360
- N9-C10: 1.458
- C10-C11: 1.524
- C11-C12: 1.528
- C12-C13: 1.533
- C13-O14: 1.416
- O14-C15: 1.421
- C15-C16: 1.506
- C16-O17: 1.418
- C5-C18: 1.487
- C18:N19: 1.288
- N19:C20: 1.391
- C20-C21: 1.467
- C21=O22: 1.210
- C20:C23: 1.357
- C23:O24: 1.355
- C13-N9: 1.438
- O24:C18: 1.359

angle: value (degrees)
- C1-S2-O3: 109.7
- C1-S2-O4: 107.8
- C1-S2-C5: 102.7
- O3-S2-O4: 119.3
- O3-S2-C5: 108.0
- O4-S2-C5: 108.1
- S2-C5-N6: 111.1
- S2-C5-C18: 108.8
- N6-C5-C18: 114.0
- C5-N6-C7: 117.4
- N6-C7-O8: 122.1
- N6-C7-N9: 115.4
- O8-C7-N9: 122.5
- C7-N9-C10: 121.1

**CS(=O)(=O)[C@@H](N[C@@H]1CN[C@H]2SCCCC[C@H]2C1)c1cccnn1**

bond: length (Å)
- C1-S2: 1.763
- S2=O3: 1.438
- S2=O4: 1.434
- S2-C5: 1.826
- C5-N6: 1.436
- N6-C7: 1.469
- C7-C8: 1.526
- C8-N9: 1.457
- N9-C10: 1.460
- C10-S11: 1.830
- S11-C12: 1.810
- C12-C13: 1.526
- C13-C14: 1.527
- C14-C15: 1.533
- C15-C16: 1.533
- C16-C17: 1.527
- C5-C18: 1.512
- C18:C19: 1.399
- C19:C20: 1.373
- C20:C21: 1.396
- C21:N22: 1.327
- N22:N23: 1.334
- C17-C7: 1.525
- N23:C18: 1.327
- C16-C10: 1.531

angle: value (degrees)
- C1-S2-O3: 109.0
- C1-S2-O4: 108.6
- C1-S2-C5: 103.4
- O3-S2-O4: 119.4
- O3-S2-C5: 107.8
- O4-S2-C5: 107.5
- S2-C5-N6: 109.8
- S2-C5-C18: 109.6
- N6-C5-C18: 114.4
- C5-N6-C7: 115.0
- N6-C7-C8: 108.6
- N6-C7-C17: 111.8
- C8-C7-C17: 109.0
- C7-C8-N9: 114.5

**CS(=O)(=O)[C@@H](NN)c1nnncc1/N=C/[C@H]1C[C@@H](F)CN1**

bond: length (Å)
- C1-S2: 1.766
- S2=O3: 1.443
- S2=O4: 1.435
- S2-C5: 1.856
- C5-N6: 1.432
- N6-N7: 1.431
- C5-C8: 1.502
- C8:N9: 1.332
- N9:N10: 1.325
- N10:N11: 1.319
- N11:C12: 1.334
- C12:C13: 1.384
- C13-N14: 1.392
- N14=C15: 1.271
- C15-C16: 1.501
- C16-C17: 1.547
- C17-C18: 1.513
- C18-F19: 1.405
- C18-C20: 1.513
- C20-N21: 1.465
- C13:C8: 1.391
- N21-C16: 1.460

angle: value (degrees)
- C1-S2-O3: 107.4
- C1-S2-O4: 108.4
- C1-S2-C5: 102.7
- O3-S2-O4: 120.0
- O3-S2-C5: 107.6
- O4-S2-C5: 109.5
- S2-C5-N6: 112.6
- S2-C5-C8: 109.8
- N6-C5-C8: 112.1
- C5-N6-N7: 110.1
- C5-C8-N9: 115.8
- C5-C8-C13: 122.9
- N9-C8-C13: 121.3
- C8-N9-N10: 120.6

**CS(=O)(=O)[C@@H](NO)[C@@H](c1ccc2nc[nH]c2c1)c1ccccc1N**

bond: length (Å)
- C1-S2: 1.764
- S2=O3: 1.433
- S2=O4: 1.441
- S2-C5: 1.825
- C5-N6: 1.450
- N6-O7: 1.436
- C5-C8: 1.531
- C8-C9: 1.518
- C9:C10: 1.408
- C10:C11: 1.385
- C11:C12: 1.393
- C12:N13: 1.388
- N13:C14: 1.304
- C14:N15: 1.369
- N15:C16: 1.378
- C16:C17: 1.389
- C8-C18: 1.528
- C18:C19: 1.398
- C19:C20: 1.388
- C20:C21: 1.389
- C21:C22: 1.387
- C22:C23: 1.397
- C23-N24: 1.414
- C17:C9: 1.389
- C23:C18: 1.405
- C16:C12: 1.405

angle: value (degrees)
- C1-S2-O3: 108.7
- C1-S2-O4: 107.7
- C1-S2-C5: 107.2
- O3-S2-O4: 119.7
- O3-S2-C5: 108.4
- O4-S2-C5: 104.5
- S2-C5-N6: 111.5
- S2-C5-C8: 114.4
- N6-C5-C8: 112.2
- C5-N6-O7: 109.1
- C5-C8-C9: 112.5
- C5-C8-C18: 115.4
- C9-C8-C18: 110.2
- C8-C9-C10: 118.9

**CS(=O)(=O)[C@@](O)([C@@H]1CC[C@H](F)N1)[C@@H](Cl)C(=O)Nc1nnns1**

bond: length (Å)
- C1-S2: 1.766
- S2=O3: 1.440
- S2=O4: 1.435
- S2-C5: 1.862
- C5-O6: 1.389
- C5-C7: 1.540
- C7-C8: 1.533
- C8-C9: 1.526
- C9-C10: 1.517
- C10-F11: 1.394
- C10-N12: 1.430
- C5-C13: 1.543
- C13-Cl14: 1.780
- C13-C15: 1.522
- C15=O16: 1.225
- C15-N17: 1.350
- N17-C18: 1.375
- C18:N19: 1.308
- N19:N20: 1.356
- N20:N21: 1.276
- N21:S22: 1.683
- N12-C7: 1.467
- S22:C18: 1.700

angle: value (degrees)
- C1-S2-O3: 107.8
- C1-S2-O4: 108.3
- C1-S2-C5: 103.8
- O3-S2-O4: 119.7
- O3-S2-C5: 106.6
- O4-S2-C5: 109.5
- S2-C5-O6: 108.6
- S2-C5-C7: 109.1
- S2-C5-C13: 108.6
- O6-C5-C7: 110.1
- O6-C5-C13: 109.8
- C7-C5-C13: 110.6
- C5-C7-C8: 113.4
- C5-C7-N12: 110.6

**CS(=O)(=O)[C@@](O)([C@H]1CC[C@@H](F)N1)[C@@H](Cl)C(=O)Nc1nnns1**

bond: length (Å)
- C1-S2: 1.764
- S2=O3: 1.439
- S2=O4: 1.431
- S2-C5: 1.864
- C5-O6: 1.395
- C5-C7: 1.545
- C7-C8: 1.533
- C8-C9: 1.526
- C9-C10: 1.516
- C10-F11: 1.401
- C10-N12: 1.424
- C5-C13: 1.537
- C13-Cl14: 1.769
- C13-C15: 1.536
- C15=O16: 1.210
- C15-N17: 1.364
- N17-C18: 1.375
- C18:N19: 1.309
- N19:N20: 1.355
- N20:N21: 1.277
- N21:S22: 1.683
- N12-C7: 1.461
- S22:C18: 1.700

angle: value (degrees)
- C1-S2-O3: 107.7
- C1-S2-O4: 107.7
- C1-S2-C5: 108.3
- O3-S2-O4: 120.1
- O3-S2-C5: 105.9
- O4-S2-C5: 106.7
- S2-C5-O6: 104.7
- S2-C5-C7: 109.7
- S2-C5-C13: 112.6
- O6-C5-C7: 109.2
- O6-C5-C13: 105.7
- C7-C5-C13: 114.3
- C5-C7-C8: 114.0
- C5-C7-N12: 108.0